# Enthalpies of isomers (calculated, isolated molecules, 298.15 K)

## C8H11NO2 (±0.9 kJ/mol)

| isomer | enthalpy above the lowest of these (kJ/mol) |
| --- | --- |
| C[C@@H]1Cc2ocnc2[C@]1(C)O | 0 |
| C[C@@H]1Cc2ocnc2[C@@]1(C)O | 3 |

## C8H9NO3 (±2 kJ/mol)

| isomer | enthalpy above the lowest of these (kJ/mol) |
| --- | --- |
| COC(=O)c1ccnc(CO)c1 | 4 |
| COc1ccc(OC(C)=O)nc1 | 33 |
| COc1ccnc(OC(C)=O)c1 | 18 |
| COC(=O)c1cc(OC)ccn1 | 40 |
| COc1ccc(OC(C)=O)cn1 | 16 |
| COC(=O)c1ccc(OC)cn1 | 49 |
| COC(=O)c1ccc(CO)nc1 | 1 |
| CC(=O)Oc1ccc(CO)cn1 | 2 |
| COC(=O)c1cc(CO)ccn1 | 23 |
| COC(=O)c1ccnc(OC)c1 | 13 |
| CC(=O)Oc1cc(CO)ccn1 | 0 |
| CC(=O)Oc1ccc(CO)nc1 | 6 |

## C7H12O2 (±1.7 kJ/mol)

| isomer | enthalpy above the lowest of these (kJ/mol) |
| --- | --- |
| CC[C@@H]1C[C@H](C=O)CO1 | 0 |
| C=C[C@@H]1C[C@@H](OC)CO1 | 95 |

## C9H15NO2 (±0.9 kJ/mol)

| isomer | enthalpy above the lowest of these (kJ/mol) |
| --- | --- |
| O=C(O)[C@@H]1C[C@H]2CCC[C@H]2CN1 | 1 |
| O=C(O)[C@@H]1C[C@@H]2CCC[C@@H]2CN1 | 1 |
| O=C(O)[C@@H]1C[C@H]2CCC[C@@H]2CN1 | 0 |
| O=C(O)[C@@H]1C[C@@H]2CCC[C@H]2CN1 | 4 |

## C11H22OSi (±1 kJ/mol)

| isomer | enthalpy above the lowest of these (kJ/mol) |
| --- | --- |
| CC(C)(C)CC(=O)/C=C\[Si](C)(C)C | 2 |
| CC(C)(C)CC(=O)/C=C/[Si](C)(C)C | 0 |

## C8H11NO3 (±0.9 kJ/mol)

| isomer | enthalpy above the lowest of these (kJ/mol) |
| --- | --- |
| C=CC[C@@H]1C(=O)NC(=O)[C@H]1OC | 0 |
| C=CC[C@@H]1C(=O)NC(=O)[C@@H]1OC | 4 |